Deprotonation enthalpies (calculated, gas phase, 298.15 K, ±0.6 kcal/mol):

**CC(=O)Oc1cc(C(=O)O)[nH]n1**

ion formed: atom | deprotonation enthalpy (kcal/mol)
- CC(=O)Oc1cc(C(=O)[O-])[nH]n1: O | 327.8
- CC(=O)Oc1cc(C(=O)O)[n-]n1: N | 334.6
- [CH2-]C(=O)Oc1cc(C(=O)O)[nH]n1: C | 358.3

**CC(=O)NCC(=O)CP(C)(C)=O**

- CC(=O)NCC(=O)[CH-]P(C)(C)=O: C | 337.9
- CC(=O)N[CH-]C(=O)CP(C)(C)=O: C | 343.9
- CC(=O)[N-]CC(=O)CP(C)(C)=O: N | 348.2
- [CH2-]C(=O)NCC(=O)CP(C)(C)=O: C | 366.9

**O=NC(CC(=O)O)CC1CC1**

- O=NC(CC(=O)[O-])CC1CC1: O | 335.9
- O=NC([CH-]C(=O)O)CC1CC1: C | 355.1

**CC(C)(C)c1ccc(C(=O)O)cn1**

- CC(C)(C)c1ccc(C(=O)[O-])cn1: O | 336.4

**CNc1cccc(C(=O)c2nnn[nH]2)c1**

- CNc1cccc(C(=O)c2nnn[n-]2)c1: N | 324.9
- C[N-]c1cccc(C(=O)c2nnn[nH]2)c1: N | 351.9

**C#Cc1ccc2cccc(C)c2c1**

- [C-]#Cc1ccc2cccc(C)c2c1: C | 368.7

**CC1CCN(c2ccccc2)C(=O)C1**

- CC1[CH-]C(=O)N(c2ccccc2)CC1: C | 366.8